Oxidation of the sulfur atom with hydrogen peroxide with OO by substituent, calculated (gas phase, 298.15 K, machine-learned potential, ±3 kJ/mol)

substituent: molecule | product | reaction enthalpy (kJ/mol)
4-methoxyphenyl: COc1ccc(CSC(=O)CC(C)(C)C)cc1 | COc1ccc(CS(=O)C(=O)CC(C)(C)C)cc1 + O | -183.5
4-methylphenyl: Cc1ccc(CSC(=O)CC(C)(C)C)cc1 | Cc1ccc(CS(=O)C(=O)CC(C)(C)C)cc1 + O | -183.1
methylsulfinyl: CS(=O)CSC(=O)CC(C)(C)C | CS(=O)CS(=O)C(=O)CC(C)(C)C + O | -177.7
methyl: CCSC(=O)CC(C)(C)C | CCS(=O)C(=O)CC(C)(C)C + O | -175.5
H: CSC(=O)CC(C)(C)C | CS(=O)C(=O)CC(C)(C)C + O | -173.2
carboxy: CC(C)(C)CC(=O)SCC(=O)O | CC(C)(C)CC(=O)S(=O)CC(=O)O + O | -173.2
difluoromethyl: CC(C)(C)CC(=O)SCC(F)F | CC(C)(C)CC(=O)S(=O)CC(F)F + O | -168.8